Calculated tautomers (gas phase, 298.15 K, ±2 kJ/mol)

tautomer A: tautomer B | ΔH (A to B) (kJ/mol) | ΔG (A to B) (kJ/mol) | B at equilibrium (%)
- C=C(C)C(=O)CCC(=O)CC(C)=O: C=C(O)C=C(O)C=CC(O)=C(C)C | 98 | 97 | <1
- C=C(C)C(=O)CCC(=O)CC(C)=O: C=C(C)C(=O)CCC(=O)C=C(C)O | -9 | -6 | 91
- C=C(C)C(=O)CCC(=O)CC(C)=O: C=C(O)CC(=O)CC=C(O)C(=C)C | 91 | 95 | <1
- C=C(C)C(=O)CCC(=O)CC(C)=O: C=C(C)C(O)=CC=C(O)CC(C)=O | 65 | 66 | <1
- CC(C)(C)C1CN=NN1: CC(C)(C)C1CNN=N1 | 0 | -2 | 65
- C#CCC=CNC(C=C)C(=O)OC: C#CCC=CNC(C=C)=C(O)OC | 71 | 72 | <1
- C#CCC=CNC(C=C)C(=O)OC: C#CCCC=NC(C=C)C(=O)OC | -10 | -13 | >99
- C#CCC=CNC(C=C)C(=O)OC: C#CCCC=NC(C=C)=C(O)OC | 51 | 51 | <1
- O=C(Cc1ccccc1)OCO: OCOC(O)=Cc1ccccc1 | 99 | 100 | <1
- [N-]=[N+]=Nc1cccc(CC(=O)O)c1: [N-]=[N+]=Nc1cccc(C=C(O)O)c1 | 87 | 87 | <1
- CSCC(=O)NCN: CSCC(O)=NCN | 58 | 59 | <1
- CSCC(=O)NCN: CSC=C(O)NCN | 103 | 105 | <1